Computed conformers (isolated molecules, atoms numbered as in the SMILES, hydrogens last, from a machine-learned potential, ±0.1 kcal/mol)

N[C@H]1CCC(=O)[C@H]([N+](=O)[O-])C1

conformer: shape | energy above the lowest (kcal/mol)
1: H12-N1-C2-C3 178°; C5-C7-N8-O9 89° | 0.00
2: H12-N1-C2-C3 59°; C5-C7-N8-O9 -165° | 0.94
3: H12-N1-C2-C3 176°; C5-C7-N8-O9 -88° | 2.71
4: H12-N1-C2-C3 178°; C5-C7-N8-O9 -51° | 4.08
5: H12-N1-C2-C3 67°; C5-C7-N8-O9 15° | 4.73

N[C@H]1CCC(=O)[C@@H]([N+](=O)[O-])C1

1: H12-N1-C2-C3 -177°; C5-C7-N8-O9 -13° | 0.00
2: H12-N1-C2-C3 60°; C5-C7-N8-O9 -91° | 0.92
3: H12-N1-C2-C3 -65°; C5-C7-N8-O9 -90° | 0.95
4: H12-N1-C2-C3 -51°; C5-C7-N8-O9 15° | 2.60
5: H12-N1-C2-C3 52°; C5-C7-N8-O9 -138° | 4.93

CN(C)c1cscc1C(=O)O

1: C1-N2-C4-C5 95°; C7-C8-C9-O10 -12°; C8-C9-O11-H20 1° | 0.00
2: C1-N2-C4-C5 -119°; C7-C8-C9-O10 -176°; C8-C9-O11-H20 -179° | 2.11
3: C1-N2-C4-C5 -12°; C7-C8-C9-O10 -13°; C8-C9-O11-H20 -177° | 3.24

CC(=O)Nc1c[nH]c(NC(C)=O)n1

1: C1-C2-N4-C5 -179°; C2-N4-C5-C6 -1°; N7-C8-N9-C10 0°; C8-N9-C10-C11 180°; hydrogen bond N7-H···O12 2.06 Å | 0.00
2: C1-C2-N4-C5 0°; C2-N4-C5-C6 -1°; N7-C8-N9-C10 0°; C8-N9-C10-C11 -180°; hydrogen bond N7-H···O12 2.05 Å | 3.74
3: C1-C2-N4-C5 1°; C2-N4-C5-C6 179°; N7-C8-N9-C10 0°; C8-N9-C10-C11 180°; hydrogen bond N7-H···O12 2.05 Å | 5.18
4: C1-C2-N4-C5 179°; C2-N4-C5-C6 0°; N7-C8-N9-C10 180°; C8-N9-C10-C11 0° | 7.65

NCc1nc(C2CC2)cc(C(F)(F)F)n1

1: H16-N1-C2-C3 -65°; N1-C2-C3-N4 163°; N4-C5-C6-C7 33°; C9-C10-C11-F12 -118° | 0.00
2: H16-N1-C2-C3 51°; N1-C2-C3-N4 -20°; N4-C5-C6-C7 33°; C9-C10-C11-F12 -1° | 0.38
3: H16-N1-C2-C3 54°; N1-C2-C3-N4 -55°; N4-C5-C6-C7 -34°; C9-C10-C11-F12 -119° | 0.44
4: H16-N1-C2-C3 -49°; N1-C2-C3-N4 -148°; N4-C5-C6-C7 -33°; C9-C10-C11-F12 -119° | 0.77
5: H16-N1-C2-C3 -46°; N1-C2-C3-N4 -153°; N4-C5-C6-C7 -145°; C9-C10-C11-F12 0° | 2.43

C#C[C@H](C(=O)[C@H]1C[C@H]2CC[C@H]3CCCC[C@H]3[C@H]2N1)c1c[nH]cc1Cl

1: C2-C3-C4-O5 -28°; C3-C4-C6-C7 -91°; C2-C3-C19-C20 93°; C7 on C8 equatorial; C12 on C11 axial; C15 on C16 equatorial; N18 on C17 axial; C10 on C11 equatorial; C17 on C16 axial | 0.00
2: C2-C3-C4-O5 8°; C3-C4-C6-C7 -158°; C2-C3-C19-C20 -106°; C7 on C8 equatorial; C12 on C11 axial; C15 on C16 equatorial; N18 on C17 axial; C10 on C11 equatorial; C17 on C16 axial | 1.21
3: C2-C3-C4-O5 8°; C3-C4-C6-C7 -166°; C2-C3-C19-C20 -108°; C7 on C8 axial; C12 on C11 equatorial; C15 on C16 axial; N18 on C17 equatorial; C10 on C11 axial; C17 on C16 equatorial | 2.74